Calculated electron affinities of radicals (gas phase, 298.15 K, machine-learned potential, ±0.5 kcal/mol)

radical,anion,electron affinity (kcal/mol)
COC(=O)[CH]C(=C=O)C(C)(C)C,COC(=O)[CH-]C(=C=O)C(C)(C)C,34.2
CC(C[O])C1CCC1,CC(C[O-])C1CCC1,44.0
CSc1cccc(NC(=O)[CH]F)c1,CSc1cccc(NC(=O)[CH-]F)c1,44.5
CC(=O)C1CC(CO)C[CH]C1=O,CC(=O)C1CC(CO)C[CH-]C1=O,47.9
OCC1(C=NO)CCSC[N]1,OCC1(C=NO)CCSC[N-]1,48.7
[O]N=CC1(CO)CCSCN1,[O-]N=CC1(CO)CCSCN1,53.5
CC(=O)C1CC(C[O])CCC1=O,CC(=O)C1CC(C[O-])CCC1=O,54.4
[CH2]C(=O)C1CC(CO)CCC1=O,[CH2-]C(=O)C1CC(CO)CCC1=O,59.9
[O]CC1(C=NO)CCSCN1,[O-]CC1(C=NO)CCSCN1,60.2
CC(=O)[C]1CC(CO)CCC1=O,CC(=O)[C-]1CC(CO)CCC1=O,64.2
CCCC=CC([NH])=O,CCCC=CC([NH-])=O,66.2
CSc1cccc([N]C(=O)CF)c1,CSc1cccc([N-]C(=O)CF)c1,70.6
[NH]C(=O)CCBr,[NH-]C(=O)CCBr,73.4
[C]#Cc1ccc2nc(C(F)(F)F)[nH]c2c1,[C-]#Cc1ccc2nc(C(F)(F)F)[nH]c2c1,79.0
C#Cc1ccc2c(c1)[N]C(C(F)(F)F)=N2,C#Cc1ccc2nc(C(F)(F)F)[n-]c2c1,88.7